Tautomers, calculated (gas phase, 298.15 K, ±0.02 eV)

tautomer A: tautomer B | ΔH (A to B) (eV) | ΔG (A to B) (eV)
- NCc1ccc(S)cn1: NCC1=NCC(=S)C=C1 | 0.998 | 1.004
- Nc1ccc(-c2ccccc2)cn1: N=c1ccc(-c2ccccc2)c[nH]1 | 0.599 | 0.598
- Nc1ccc(C(=O)O)cn1: N=c1ccc(C(=O)O)c[nH]1 | 0.529 | 0.535
- Nc1ccc(C(=O)O)cn1: N=C1C=CC(=C(O)O)C=N1 | 1.866 | 1.848
- Nc1ccc(C(=O)O)cn1: N=C1C=CC(C(=O)O)C=N1 | 1.444 | 1.430
- Nc1ccc(C(F)(F)F)cn1: N=c1ccc(C(F)(F)F)c[nH]1 | 0.568 | 0.568
- Nc1ccc(C2CC2)cn1: N=c1ccc(C2CC2)c[nH]1 | 0.608 | 0.611
- Nc1ccc(Cc2ccccc2)nc1: N=C1C=CC(=Cc2ccccc2)NC1 | 1.047 | 1.058
- Nc1ccc(Cc2ccccc2)nc1: NC1=CNC(=Cc2ccccc2)C=C1 | 0.921 | 0.914
- Nc1ccc(Cc2ccccc2)nc1: N=C1C=CC(Cc2ccccc2)=NC1 | 1.052 | 1.043
- Nc1ccc(Cl)cn1: N=c1ccc(Cl)c[nH]1 | 0.663 | 0.660
- Nc1ccc(N)nc1: N=c1ccc(N)c[nH]1 | 0.692 | 0.689
- Nc1ccc(O)cn1: N=c1ccc(O)c[nH]1 | 0.721 | 0.710
- Nc1ccc(O)cn1: NC1=NCC(=O)C=C1 | 0.609 | 0.584
- Nc1ccc(O)cn1: N=C1C=CC(=O)CN1 | 0.707 | 0.690
- Nc1ccc(S)nc1: Nc1ccc(=S)[nH]c1 | 0.157 | 0.175
- Nc1ccc([N+](=O)[O-])cn1: N=C1C=CC(=[N+]([O-])O)C=N1 | 1.267 | 1.267
- Nc1ccc([N+](=O)[O-])cn1: N=c1ccc([N+](=O)[O-])c[nH]1 | 0.572 | 0.582
- Nc1ccc([N+](=O)[O-])cn1: N=C1C=CC([N+](=O)[O-])C=N1 | 1.411 | 1.395
- O=C(O)c1ccc(Cc2ccccc2)cn1: OC(O)=c1ccc(=Cc2ccccc2)cn1 | 1.425 | 1.426
- O=C(O)c1ccc(Cc2ccccc2)cn1: O=C(O)C1C=CC(=Cc2ccccc2)C=N1 | 1.155 | 1.152